Vibrations (computed, isolated molecules, harmonic):

**C=CC(=C=O)CCC(=O)O, C7H8O3**

Vibrational wavenumbers, cm⁻¹: 48, 50, 77, 146, 156, 176, 227, 325, 372, 474, 504, 521, 541, 621, 655, 668, 682, 728, 815, 876, 952, 961, 1006, 1051, 1057, 1159, 1204, 1248, 1290, 1317, 1327, 1355, 1392, 1430, 1467, 1467, 1492, 1663, 1812, 2177, 3053, 3062, 3105, 3120, 3158, 3166, 3251, 3770
Zero-point energy: 365.9 kJ/mol
Entropy at 298.15 K (vibrations below 60 cm^-1 counted as 60): 422.1 J/(mol K)
Rotational constants (GHz): 1.667, 1.027, 0.734

**CN(CBr)[C@@H]1CN[C@@H]2SCCCNC[C@@H]2[C@@]1(O)/C=C/C(F)(F)F, C14H23BrF3N3OS**

Vibrational wavenumbers, cm⁻¹: 12, 29, 39, 45, 54, 68, 81, 85, 119, 132, 154, 174, 184, 199, 209, 230, 250, 252, 278, 284, 295, 300, 327, 341, 360, 383, 393, 402, 423, 453, 468, 483, 499, 518, 536, 567, 580, 592, 624, 645, 684, 695, 713, 765, 786, 803, 819, 828, 850, 868, 883, 888, 909, 919, 937, 969, 979, 1004, 1020, 1031, 1052, 1083, 1097, 1106, 1108, 1134, 1135, 1152, 1161, 1164, 1171, 1176, 1191, 1208, 1210, 1231, 1244, 1248, 1266, 1277, 1301, 1304, 1314, 1319, 1329, 1336, 1340, 1346, 1357, 1366, 1378, 1399, 1402, 1405, 1424, 1437, 1454, 1464, 1476, 1479, 1488, 1494, 1503, 1504, 1505, 1510, 1513, 1525, 1722, 2975, 3011, 3017, 3019, 3027, 3029, 3041, 3043, 3062, 3076, 3078, 3085, 3099, 3099, 3112, 3129, 3174, 3183, 3192, 3216, 3537, 3544, 3552
Zero-point energy: 996.1 kJ/mol
Entropy at 298.15 K (vibrations below 60 cm^-1 counted as 60): 675.9 J/(mol K)
Rotational constants (GHz): 0.211, 0.141, 0.094

**CN(CBr)[C@@H]1CN[C@@H]2SCCCNC[C@H]2[C@]1(O)/C=C/C(F)(F)F, C14H23BrF3N3OS**

Vibrational wavenumbers, cm⁻¹: 20, 23, 32, 39, 51, 60, 86, 110, 125, 139, 149, 176, 182, 218, 230, 238, 251, 261, 280, 290, 302, 306, 319, 328, 339, 369, 389, 405, 419, 424, 437, 470, 483, 522, 533, 563, 576, 580, 607, 624, 666, 676, 726, 745, 786, 812, 824, 829, 847, 854, 864, 888, 889, 928, 935, 957, 998, 1015, 1021, 1033, 1046, 1058, 1080, 1096, 1111, 1124, 1128, 1136, 1160, 1164, 1175, 1176, 1180, 1190, 1217, 1229, 1250, 1266, 1271, 1286, 1293, 1299, 1303, 1316, 1325, 1330, 1339, 1351, 1358, 1369, 1376, 1383, 1392, 1397, 1405, 1418, 1422, 1461, 1468, 1477, 1482, 1489, 1497, 1503, 1508, 1509, 1521, 1548, 1732, 2976, 2986, 3001, 3011, 3017, 3033, 3037, 3050, 3067, 3080, 3090, 3098, 3099, 3116, 3117, 3128, 3145, 3192, 3204, 3225, 3528, 3587, 3804
Zero-point energy: 995.6 kJ/mol
Entropy at 298.15 K (vibrations below 60 cm^-1 counted as 60): 674.6 J/(mol K)
Rotational constants (GHz): 0.190, 0.149, 0.097

**CN(CBr)[C@@H]1CN[C@@H]2SCCCNC[C@H]2[C@]1(O)/C=C\C(F)(F)F, C14H23BrF3N3OS**

Vibrational wavenumbers, cm⁻¹: 26, 40, 47, 50, 70, 76, 84, 110, 122, 129, 142, 145, 167, 205, 231, 240, 254, 265, 274, 282, 302, 326, 335, 344, 366, 386, 402, 425, 430, 454, 471, 487, 503, 514, 537, 559, 593, 614, 627, 654, 694, 740, 756, 777, 786, 801, 832, 844, 848, 864, 873, 885, 916, 923, 943, 957, 999, 1025, 1042, 1046, 1051, 1074, 1077, 1095, 1101, 1132, 1134, 1143, 1159, 1165, 1169, 1185, 1188, 1192, 1202, 1205, 1241, 1255, 1268, 1278, 1290, 1303, 1314, 1322, 1327, 1335, 1346, 1354, 1377, 1382, 1386, 1392, 1413, 1421, 1435, 1451, 1466, 1476, 1480, 1486, 1489, 1490, 1494, 1499, 1506, 1512, 1513, 1531, 1715, 2961, 3009, 3022, 3029, 3039, 3043, 3048, 3069, 3070, 3079, 3089, 3091, 3093, 3094, 3100, 3129, 3138, 3145, 3192, 3234, 3496, 3516, 3538
Zero-point energy: 998.2 kJ/mol
Entropy at 298.15 K (vibrations below 60 cm^-1 counted as 60): 667.9 J/(mol K)
Rotational constants (GHz): 0.196, 0.190, 0.122